## Electron affinities of radicals, calculated (isolated molecules, 298.15 K, machine-learned potential, ±1.9 kJ/mol)

radical: anion; electron affinity (kJ/mol)
C1CC2C[N]C2C1: C1CC2C[N-]C2C1; 64.3
C1CC2CCSCC2[N]1: C1CC2CCSCC2[N-]1; 88.7